# Geometry and vibrations (calculated, gas phase, Å, at the energy minimum)

## c1ccc(Cc2cccnc2C2CC2)cc1, C15H15N

31
C15H15N
C 2.0220 1.3678 3.0491
C 2.0111 0.0930 2.4945
C 1.6777 -0.0866 1.1561
C 1.3548 1.0052 0.3520
C 1.0269 0.8309 -1.1162
C 0.3277 -0.4612 -1.4451
C 0.9858 -1.4569 -2.1559
C 0.3409 -2.6545 -2.4366
C -0.9599 -2.8100 -1.9843
N -1.6159 -1.8710 -1.3016
C -0.9924 -0.7185 -1.0329
C -1.7708 0.2819 -0.2665
C -3.2690 0.3348 -0.4509
C -2.7020 -0.2063 0.8187
C 1.3644 2.2793 0.9185
C 1.6953 2.4626 2.2564
H 2.2761 1.5064 4.0902
H 2.2577 -0.7647 3.1045
H 1.6584 -1.0839 0.7367
H 1.9545 0.8745 -1.6920
H 0.4244 1.6797 -1.4444
H 2.0036 -1.2913 -2.4865
H 0.8303 -3.4436 -2.9880
H -1.5053 -3.7252 -2.1757
H -1.2763 1.2202 -0.0712
H -3.7325 1.3093 -0.4351
H -3.6785 -0.3813 -1.1463
H -2.7403 -1.2762 0.9533
H -2.7688 0.3933 1.7132
H 1.1066 3.1348 0.3064
H 1.6935 3.4574 2.6797

Frequencies (harmonic, cm-1): 20, 26, 55, 72, 125, 167, 214, 236, 277, 319, 354, 410, 440, 458, 470, 555, 563, 600, 626, 637, 708, 728, 751, 784, 794, 802, 832, 840, 860, 866, 907, 919, 932, 957, 967, 989, 992, 1005, 1018, 1050, 1052, 1066, 1088, 1100, 1105, 1118, 1127, 1172, 1180, 1200, 1203, 1212, 1218, 1229, 1259, 1276, 1308, 1320, 1345, 1372, 1409, 1458, 1481, 1484, 1488, 1494, 1507, 1532, 1619, 1632, 1638, 1652, 3032, 3073, 3149, 3151, 3166, 3169, 3173, 3176, 3187, 3195, 3207, 3207, 3210, 3242, 3254
Zero-point energy: 683 kJ/mol
Entropy at 298.15 K (vibrations below 60 cm^-1 counted as 60): 480.8 J/(mol K)
Rotational constants (GHz): 0.862, 0.390, 0.322

## Brc1cncnc1, C4H3BrN2

10
C4H3BrN2
Br 1.1820 1.4904 2.2177
C 0.4220 0.5317 0.7923
C 1.1607 0.2336 -0.3431
N 0.6259 -0.4450 -1.3573
C -0.6467 -0.8142 -1.2136
N -1.4383 -0.5788 -0.1677
C -0.8950 0.0999 0.8420
H 2.1927 0.5439 -0.4371
H -1.0843 -1.3636 -2.0353
H -1.5191 0.3020 1.7021

Frequencies (harmonic, cm-1): 167, 240, 330, 408, 421, 625, 731, 745, 919, 986, 1009, 1034, 1106, 1167, 1186, 1208, 1363, 1435, 1456, 1594, 1595, 3191, 3191, 3203
Zero-point energy: 175 kJ/mol
Entropy at 298.15 K (vibrations below 60 cm^-1 counted as 60): 322.8 J/(mol K)
Rotational constants (GHz): 6.086, 1.017, 0.872

## Brc1ncc(-c2ccccc2)cn1, C10H7BrN2

20
C10H7BrN2
Br -2.1853 5.0981 -0.6243
C -1.4470 3.3758 -0.4158
N -1.6703 2.5261 -1.4064
C -1.1471 1.3103 -1.2429
C -0.4087 0.9451 -0.1192
C 0.1673 -0.4008 0.0470
C 0.7321 -1.0710 -1.0408
C 1.2786 -2.3383 -0.8812
C 1.2705 -2.9508 0.3673
C 0.7101 -2.2910 1.4557
C 0.1606 -1.0251 1.2969
C -0.2522 1.9465 0.8369
N -0.7703 3.1680 0.7032
H -1.3398 0.5977 -2.0352
H 0.7645 -0.5896 -2.0088
H 1.7192 -2.8424 -1.7293
H 1.6978 -3.9353 0.4912
H 0.6933 -2.7644 2.4270
H -0.2962 -0.5272 2.1417
H 0.3227 1.7682 1.7372

Frequencies (harmonic, cm-1): 48, 66, 86, 157, 223, 246, 332, 409, 409, 414, 423, 502, 558, 624, 645, 671, 710, 769, 787, 807, 860, 932, 966, 990, 995, 1009, 1010, 1020, 1053, 1081, 1103, 1175, 1179, 1196, 1204, 1271, 1310, 1330, 1357, 1398, 1434, 1482, 1536, 1573, 1624, 1629, 1655, 3176, 3176, 3181, 3182, 3193, 3202, 3212
Zero-point energy: 386 kJ/mol
Entropy at 298.15 K (vibrations below 60 cm^-1 counted as 60): 424.3 J/(mol K)
Rotational constants (GHz): 2.971, 0.215, 0.204

## Brc1ncc(C2CC2)cn1, C7H7BrN2

17
C7H7BrN2
Br 3.5806 -3.2091 0.0452
C 2.2128 -1.9141 0.1572
N 2.1648 -1.2155 1.2788
C 1.1930 -0.3023 1.3388
C 0.2844 -0.0841 0.3084
C -0.7724 0.9418 0.4210
C -2.1260 0.7134 -0.2054
C -1.1992 1.7298 -0.7931
C 0.4581 -0.8975 -0.8092
N 1.4196 -1.8178 -0.8992
H 1.1415 0.2787 2.2518
H -0.7675 1.4796 1.3588
H -2.2670 -0.2148 -0.7394
H -2.9903 1.0631 0.3371
H -1.4298 2.7741 -0.6531
H -0.7099 1.4913 -1.7261
H -0.1930 -0.8166 -1.6716

Frequencies (harmonic, cm-1): 50, 85, 140, 216, 251, 308, 406, 412, 426, 540, 606, 644, 779, 785, 820, 833, 909, 925, 964, 988, 1048, 1056, 1074, 1082, 1132, 1170, 1197, 1207, 1220, 1262, 1284, 1387, 1429, 1450, 1479, 1519, 1583, 1628, 3146, 3150, 3167, 3168, 3172, 3234, 3247
Zero-point energy: 338 kJ/mol
Entropy at 298.15 K (vibrations below 60 cm^-1 counted as 60): 396.0 J/(mol K)
Rotational constants (GHz): 4.230, 0.383, 0.362

## Brc1ncc(Cc2ccccc2)cn1, C11H9BrN2

23
C11H9BrN2
Br 3.1272 -4.2222 -2.0177
C 2.4714 -2.6780 -1.1544
N 2.6473 -2.6277 0.1537
C 2.1844 -1.5221 0.7468
C 1.5573 -0.4960 0.0552
C 1.0347 0.7413 0.7354
C -0.4442 0.9415 0.5081
C -0.9134 2.0047 -0.2578
C -2.2776 2.1678 -0.4862
C -3.1853 1.2658 0.0526
C -2.7249 0.2005 0.8221
C -1.3642 0.0399 1.0455
C 1.4318 -0.6951 -1.3176
N 1.8904 -1.7808 -1.9398
H 2.3241 -1.4638 1.8200
H 1.5765 1.6151 0.3703
H 1.2408 0.6658 1.8046
H -0.2090 2.7125 -0.6761
H -2.6266 2.9983 -1.0834
H -4.2442 1.3891 -0.1240
H -3.4263 -0.5039 1.2461
H -1.0106 -0.7942 1.6389
H 0.9404 0.0417 -1.9422

Frequencies (harmonic, cm-1): 12, 20, 38, 98, 178, 215, 295, 297, 356, 365, 409, 410, 479, 483, 592, 628, 644, 670, 712, 765, 782, 828, 851, 859, 913, 939, 967, 988, 995, 1008, 1019, 1050, 1057, 1100, 1163, 1172, 1181, 1200, 1214, 1230, 1255, 1277, 1323, 1344, 1367, 1417, 1431, 1484, 1492, 1534, 1586, 1625, 1634, 1654, 3042, 3088, 3166, 3169, 3169, 3171, 3188, 3198, 3210
Zero-point energy: 461 kJ/mol
Entropy at 298.15 K (vibrations below 60 cm^-1 counted as 60): 457.6 J/(mol K)
Rotational constants (GHz): 1.541, 0.193, 0.189

## C#Cc1cnc(C(=O)O)nc1, C7H4N2O2

15
C7H4N2O2
C -1.1630 -1.9760 3.1247
C -0.8391 -1.3738 2.1313
C -0.4519 -0.6679 0.9565
C -1.1869 -0.7474 -0.2312
N -0.8358 -0.0975 -1.3348
C 0.2637 0.6433 -1.2477
C 0.7005 1.4063 -2.4837
O 0.1139 1.3673 -3.5232
O 1.8103 2.1292 -2.2916
N 1.0422 0.7959 -0.1741
C 0.6837 0.1396 0.9255
H -1.4501 -2.5058 3.9993
H -2.0808 -1.3552 -0.2806
H 2.0857 1.9872 -1.3716
H 1.3077 0.2548 1.8012

Frequencies (harmonic, cm-1): 70, 81, 120, 203, 228, 346, 382, 408, 481, 536, 547, 565, 651, 658, 680, 694, 716, 742, 845, 847, 966, 994, 1059, 1158, 1217, 1242, 1284, 1306, 1398, 1409, 1476, 1582, 1627, 1857, 2174, 3189, 3196, 3459, 3661
Zero-point energy: 264 kJ/mol
Entropy at 298.15 K (vibrations below 60 cm^-1 counted as 60): 394.3 J/(mol K)
Rotational constants (GHz): 4.014, 0.611, 0.530